Calculated enthalpies of homolysis (isolated molecules, 298.15 K, some bonds left out, machine-learned potential, ±0.5 kcal/mol)

SC12CCCOC1CC2

bond: radicals formed | enthalpy of homolysis (kcal/mol)
C-H: SC12C[CH]C1OCCC2 + [H] | 101.4
C-H: SC12[CH]CC1OCCC2 + [H] | 101.0
C-H: SC12C[CH]COC1CC2 + [H] | 99.5
C-H: SC12[CH]CCOC1CC2 + [H] | 97.2
C-H: SC12CCCO[C]1CC2 + [H] | 96.9
C-H: SC12CC[CH]OC1CC2 + [H] | 95.3
S-H: [S]C12CCCOC1CC2 + [H] | 86.9
C-S: [SH] + C1COC2CC[C]2C1 | 76.8

CC(=O)n1ccnc1

C-H: CC(=O)n1[c]cnc1 + [H] | 120.2
C-H: CC(=O)n1c[c]nc1 + [H] | 118.1
C-H: CC(=O)n1[c]ncc1 + [H] | 115.8
C-H: [CH2]C(=O)n1ccnc1 + [H] | 98.2
C-C: [CH3] + O=[C]n1ccnc1 | 91.0
C-N: C[C]=O + C1=CN=C[N]1 | 83.4

C#CNC(C)C(=O)O

C-N: [C]#C + CC([NH])C(=O)O | 118.1
C-H: [C]#CNC(C)C(=O)O + [H] | 115.4
C-O: C#CNC(C)[C]=O + [OH] | 109.7
C-H: C#CNC([CH2])C(=O)O + [H] | 103.3
N-H: C#C[N]C(C)C(=O)O + [H] | 86.0
C-C: C#CN[CH]C + O=[C]O | 85.6
C-H: C#CN[C](C)C(=O)O + [H] | 78.9
C-C: C#CN[CH]C(=O)O + [CH3] | 72.2
C-N: C#C[NH] + C[CH]C(=O)O | 62.1

O=CCC(=O)CC1CC1

C-H: O=CCC(=O)CC1[CH]C1 + [H] | 109.1
C-H: O=CCC(=O)C[C]1CC1 + [H] | 106.3
C-C: [CH2]C(=O)CC=O + [CH]1CC1 | 92.7
C-H: O=C[CH]C(=O)CC1CC1 + [H] | 90.2
C-H: O=[C]CC(=O)CC1CC1 + [H] | 89.2
C-H: O=CCC(=O)[CH]C1CC1 + [H] | 87.3
C-C: O=[C]CC=O + [CH2]C1CC1 | 81.8
C-C: [CH]=O + [CH2]C(=O)CC1CC1 | 76.7
C-C: [CH2]C=O + O=[C]CC1CC1 | 75.3

C=Cc1ncccn1

C-C: [CH]=C + [c]1ncccn1 | 114.8
C-H: C=Cc1nc[c]cn1 + [H] | 114.7
C-H: C=[C]c1ncccn1 + [H] | 112.5
C-H: [CH]=Cc1ncccn1 + [H] | 112.4
C-H: C=Cc1n[c]ccn1 + [H] | 106.0

CC(=O)c1coc(F)n1

C-F: CC(=O)c1co[c]n1 + [F] | 131.2
C-H: CC(=O)c1[c]oc(F)n1 + [H] | 123.4
C-C: C[C]=O + Fc1n[c]co1 | 105.3
C-H: [CH2]C(=O)c1coc(F)n1 + [H] | 95.6
C-C: [CH3] + O=[C]c1coc(F)n1 | 88.4